# Calculated conformers (gas phase, atoms numbered as in the SMILES, hydrogens last, machine-learned potential, ±0.004 eV)

## C[C@@H](Sc1cc[nH]c1)c1ncncc1/C=C\C1CCCC1

conformer  shape                                                                                              relative energy (eV)
1          C1-C2-S3-C4 73°; C2-S3-C4-C5 89°; C1-C2-C9-N10 -24°; C13-C14-C15-C16 50°; C15-C16-C17-C18 129°     0.000
2          C1-C2-S3-C4 176°; C2-S3-C4-C5 -80°; C1-C2-C9-N10 -57°; C13-C14-C15-C16 -52°; C15-C16-C17-C18 113°  0.014
3          C1-C2-S3-C4 68°; C2-S3-C4-C5 -86°; C1-C2-C9-N10 -23°; C13-C14-C15-C16 94°; C15-C16-C17-C18 118°    0.038
4          C1-C2-S3-C4 -172°; C2-S3-C4-C5 80°; C1-C2-C9-N10 131°; C13-C14-C15-C16 66°; C15-C16-C17-C18 124°   0.090
5          C1-C2-S3-C4 -76°; C2-S3-C4-C5 90°; C1-C2-C9-N10 -32°; C13-C14-C15-C16 -66°; C15-C16-C17-C18 -127°  0.122

## CC(=O)N[C@@H]1C=C(c2ccc(C)cc2)C1

conformer  shape                                                    relative energy (eV)
1          C1-C2-N4-C5 -176°; C2-N4-C5-C6 -173°; C6-C7-C8-C9 -179°  0.000
2          C1-C2-N4-C5 178°; C2-N4-C5-C6 -150°; C6-C7-C8-C9 -178°   0.002
3          C1-C2-N4-C5 178°; C2-N4-C5-C6 -140°; C6-C7-C8-C9 -179°   0.004
4          C1-C2-N4-C5 11°; C2-N4-C5-C6 -171°; C6-C7-C8-C9 2°       0.081
5          C1-C2-N4-C5 13°; C2-N4-C5-C6 -177°; C6-C7-C8-C9 0°       0.083

## C[C@@H](CCN)C1CCCC1

conformer  shape                                                                      relative energy (eV)
1          C1-C2-C3-C4 -61°; C2-C3-C4-N5 -60°; C3-C4-N5-H19 -55°; C1-C2-C6-C7 175°    0.000
2          C1-C2-C3-C4 -60°; C2-C3-C4-N5 -172°; C3-C4-N5-H19 -179°; C1-C2-C6-C7 177°  0.015
3          C1-C2-C3-C4 66°; C2-C3-C4-N5 179°; C3-C4-N5-H19 62°; C1-C2-C6-C7 179°      0.017
4          C1-C2-C3-C4 66°; C2-C3-C4-N5 -176°; C3-C4-N5-H19 -179°; C1-C2-C6-C7 179°   0.020
5          C1-C2-C3-C4 -56°; C2-C3-C4-N5 -56°; C3-C4-N5-H19 -179°; C1-C2-C6-C7 60°    0.028

## N#Cc1ccc(CC[C@@H](S)Br)cc1

conformer  shape                                                                       relative energy (eV)
1          C5-C6-C7-C8 107°; C6-C7-C8-C9 -57°; C7-C8-C9-S10 173°; C8-C9-S10-H21 53°    0.000
2          C5-C6-C7-C8 104°; C6-C7-C8-C9 -58°; C7-C8-C9-S10 174°; C8-C9-S10-H21 -175°  0.000
3          C5-C6-C7-C8 89°; C6-C7-C8-C9 180°; C7-C8-C9-S10 172°; C8-C9-S10-H21 -178°   0.047
4          C5-C6-C7-C8 -74°; C6-C7-C8-C9 -59°; C7-C8-C9-S10 178°; C8-C9-S10-H21 -60°   0.055
5          C5-C6-C7-C8 -90°; C6-C7-C8-C9 178°; C7-C8-C9-S10 64°; C8-C9-S10-H21 58°     0.060

## N#C[C@@H](CCC(=O)O)c1ccc(Cl)cc1

conformer  shape                                                                                        relative energy (eV)
1          C2-C3-C4-C5 -61°; C3-C4-C5-C6 -70°; C4-C5-C6-O7 0°; C5-C6-O8-H21 180°; C2-C3-C9-C10 155°     0.000
2          C2-C3-C4-C5 176°; C3-C4-C5-C6 63°; C4-C5-C6-O7 -2°; C5-C6-O8-H21 180°; C2-C3-C9-C10 136°     0.028
3          C2-C3-C4-C5 62°; C3-C4-C5-C6 178°; C4-C5-C6-O7 -2°; C5-C6-O8-H21 180°; C2-C3-C9-C10 163°     0.055
4          C2-C3-C4-C5 -174°; C3-C4-C5-C6 67°; C4-C5-C6-O7 -76°; C5-C6-O8-H21 -178°; C2-C3-C9-C10 140°  0.060
5          C2-C3-C4-C5 66°; C3-C4-C5-C6 84°; C4-C5-C6-O7 28°; C5-C6-O8-H21 -178°; C2-C3-C9-C10 -25°     0.063

## CO[C@@](O)(S)CC1CCC1

conformer  shape                                                                                         relative energy (eV)
1          C1-O2-C3-O4 -51°; O2-C3-O4-H14 -76°; O2-C3-S5-H15 54°; O2-C3-C6-C7 60°; C3-C6-C7-C8 74°       0.000
2          C1-O2-C3-O4 -49°; O2-C3-O4-H14 83°; O2-C3-S5-H15 -175°; O2-C3-C6-C7 -178°; C3-C6-C7-C8 -171°  0.015
3          C1-O2-C3-O4 -53°; O2-C3-O4-H14 -79°; O2-C3-S5-H15 53°; O2-C3-C6-C7 174°; C3-C6-C7-C8 180°     0.019
4          C1-O2-C3-O4 -51°; O2-C3-O4-H14 -77°; O2-C3-S5-H15 49°; O2-C3-C6-C7 -61°; C3-C6-C7-C8 69°      0.021
5          C1-O2-C3-O4 173°; O2-C3-O4-H14 57°; O2-C3-S5-H15 -180°; O2-C3-C6-C7 57°; C3-C6-C7-C8 76°      0.026